## Tautomers, computed (gas phase, 298.15 K, ±0.4 kcal/mol)

tautomer A: tautomer B; ΔH (A to B) (kcal/mol); ΔG (A to B) (kcal/mol)
CN(CBr)C(=O)CS: CN(CBr)C(O)=CS; 15.1; 16.3
CN(CBr)C(=O)CS: CN(CBr)C(O)C=S; 25.6; 26.7
C#CCNC(=O)C(N)S: C#CCNC(O)=C(N)S; 24.0; 23.9
C#CCNC(=O)C(N)S: C#CCN=C(O)C(N)S; 13.6; 14.0
C#CCNC(=O)C(N)S: C#CCNC(O)C(N)=S; 7.0; 8.1
C#CCNC(=O)C(N)S: C#CCNC(O)C(=N)S; 16.8; 17.4
O=C(O)CC(CO)CO: OCC(C=C(O)O)CO; 24.5; 23.3
COC=CO: COCC=O; -4.8; -5.2